# Reaction enthalpies from bond strengths, computed (isolated molecules, 298.15 K, bond dissociation enthalpies in kcal/mol, from a machine-learned potential, ±0.5 kcal/mol)

CC1CCCCC1CO + ClCl -> CCl + OCC1CCCCC1Cl; broken C-C in CC1CCCCC1CO 88.3, Cl-Cl in ClCl 57.8; formed C-Cl in CCl 83.6, C-Cl in OCC1CCCCC1Cl 86.8; ΔH 146.1 - 170.4 = -24.3 kcal/mol